A distorted molecule: calculated positions (Å) and forces (eV/Å, ±0.009); atoms in the order of the SMILES, hydrogens last

**COC(COC(F)(F)F)(CC(=O)O)OC**

Energy above the relaxed shape: 0.606 eV

| atom | x (Å) | y (Å) | z (Å) | Fx (eV/Å) | Fy (eV/Å) | Fz (eV/Å) |
| --- | --- | --- | --- | --- | --- | --- |
| C1 | 0.571 | 2.608 | 0.735 | 0.026 | -0.025 | -0.012 |
| O2 | 0.624 | 1.549 | -0.210 | 0.036 | 0.029 | -0.011 |
| C3 | -0.157 | 0.419 | 0.092 | -0.269 | 0.229 | -0.403 |
| C4 | 0.112 | -0.545 | -1.057 | -0.029 | -0.001 | 0.002 |
| O5 | 1.412 | -1.111 | -0.836 | 0.010 | 0.001 | -0.013 |
| C6 | 1.839 | -1.927 | -1.804 | -0.021 | -0.021 | -0.005 |
| F7 | 1.967 | -1.304 | -2.982 | 0.001 | 0.004 | 0.000 |
| F8 | 1.017 | -2.961 | -2.008 | 0.008 | 0.010 | 0.001 |
| F9 | 3.023 | -2.399 | -1.455 | 0.013 | 0.001 | 0.003 |
| C10 | 0.204 | -0.150 | 1.457 | -0.072 | 0.012 | 0.039 |
| C11 | -0.469 | -1.450 | 1.809 | 0.003 | 0.007 | -0.042 |
| O12 | -1.040 | -2.202 | 1.067 | 0.004 | -0.003 | 0.012 |
| O13 | -0.326 | -1.704 | 3.126 | 0.002 | 0.023 | 0.016 |
| O14 | -1.520 | 0.739 | 0.175 | -1.149 | 0.368 | 0.253 |
| C15 | -2.217 | 1.292 | -0.985 | 8.978 | -3.649 | -3.152 |
| H16 | 1.185 | 2.392 | 1.611 | -0.005 | 0.006 | -0.008 |
| H17 | 0.973 | 3.482 | 0.231 | 0.006 | 0.003 | -0.003 |
| H18 | -0.453 | 2.807 | 1.046 | -0.021 | 0.002 | 0.010 |
| H19 | 0.114 | 0.011 | -1.993 | -0.006 | 0.006 | -0.001 |
| H20 | -0.634 | -1.334 | -1.057 | 0.008 | 0.016 | 0.003 |
| H21 | -0.062 | 0.575 | 2.224 | 0.000 | -0.015 | -0.016 |
| H22 | 1.280 | -0.310 | 1.510 | 0.012 | 0.001 | -0.016 |
| H23 | -0.747 | -2.558 | 3.283 | -0.004 | -0.023 | 0.004 |
| H24 | -1.485 | 2.028 | -1.457 | -1.331 | -0.403 | 0.581 |
| H25 | -3.066 | 1.652 | -0.736 | -5.585 | 2.330 | 1.904 |
| H26 | -2.257 | 0.449 | -1.752 | -0.611 | 1.090 | 0.858 |